A distorted molecule, calculated forces (eV/Å, ±0.009) and positions (Å). Atoms in the order of the SMILES, hydrogens last

# COOCCCC#N

Energy above the relaxed shape: 0.697 eV

atom Fx Fy Fz x y z
C1 2.309 -5.004 2.438 0.813 1.685 2.241
O2 -0.969 -0.158 -1.583 0.974 0.848 1.144
O3 0.922 -0.524 0.091 -0.382 0.940 0.469
C4 -0.210 0.946 0.396 -0.121 0.701 -0.916
C5 -0.382 0.532 2.473 0.391 -0.672 -1.229
C6 1.274 -1.437 1.432 -0.488 -1.775 -0.667
C7 4.346 0.014 1.633 -1.849 -1.830 -1.188
N8 -4.120 0.211 -1.968 -2.828 -1.731 -1.725
H9 -1.462 0.507 -0.190 1.853 1.579 2.704
H10 0.242 0.410 0.171 0.055 1.227 2.891
H11 -0.940 4.396 -1.188 0.583 2.611 2.000
H12 -0.100 0.314 -0.227 -1.113 0.822 -1.341
H13 -0.352 -0.366 -0.186 0.575 1.490 -1.248
H14 0.483 -0.343 0.132 1.350 -0.739 -0.748
H15 0.241 -0.248 -2.545 0.531 -0.761 -2.241
H16 -0.139 -0.196 -1.132 -0.514 -1.649 0.453
H17 -1.141 0.949 0.254 0.083 -2.741 -0.863